Geometry, calculated (gas phase, Å, at the energy minimum)

17
C5H9NO2
C -0.630 0.118 -1.087
H 0.166 1.007 1.590
H -2.550 0.798 -1.235
H 2.139 -1.304 1.318
H 0.851 1.662 -0.622
C 0.552 0.190 0.977
O -0.366 -0.901 1.005
H -0.557 -0.046 -2.161
H -0.181 -1.983 -0.760
O 2.613 0.465 2.173
H -1.824 1.211 0.155
H 1.521 0.055 -0.959
C 1.876 -0.254 1.546
H -1.833 -1.531 -0.275
C 0.693 0.596 -0.496
C -0.800 -1.191 -0.326
N -1.671 1.109 -0.842

Structure: N[C@@H]1CO[C@@H](C=O)C1

27
C14H11ClO
Cl 4.799 2.407 -0.341
C -3.143 1.354 0.056
C 2.789 -0.991 0.180
H 2.150 2.507 -1.336
H -1.339 -2.457 -1.123
C -3.262 1.122 1.422
C 3.548 1.213 -0.357
H 0.357 0.813 -1.353
O 0.719 -2.842 0.157
H -3.658 2.187 -0.400
C -0.847 -1.491 -1.010
H 4.763 -0.256 0.623
H -3.868 1.776 2.032
C -2.597 0.045 1.997
H -0.714 -1.058 -2.001
C 1.543 -0.701 -0.382
C 1.318 0.562 -0.929
H -1.303 -1.636 1.665
H -2.270 0.696 -1.790
C 3.796 -0.040 0.194
H -2.686 -0.142 3.058
C 0.500 -1.770 -0.373
C -2.358 0.513 -0.726
C -1.816 -0.796 1.213
C 2.318 1.525 -0.919
H 2.949 -1.972 0.601
C -1.688 -0.568 -0.158

Structure: O=C(Cc1ccccc1)c1ccc(Cl)cc1

20
C7H9N3O
C 1.781 0.461 -0.662
H 3.495 0.839 -1.847
H 3.106 2.119 -0.703
C -0.614 -0.050 -0.237
C -0.679 -0.446 1.107
N -2.802 -0.960 -0.705
C -1.848 -1.113 1.493
O 2.228 -0.448 0.019
C 2.681 1.411 -1.412
N 0.449 0.719 -0.773
H 2.163 1.965 -2.192
N 0.307 -0.129 2.013
H -1.626 -0.032 -2.115
H 0.183 1.437 -1.425
H -3.762 -1.846 0.885
H 0.202 -0.589 2.902
H 1.242 -0.218 1.634
C -1.686 -0.339 -1.075
H -1.960 -1.445 2.516
C -2.859 -1.335 0.578

Structure: CC(=O)Nc1cnccc1N

49
C15H28NO4P
H -1.394 -2.816 1.262
H -0.880 0.775 1.539
H -2.145 -2.284 -0.227
H -1.067 2.193 -1.524
C 0.800 2.393 -3.308
H 4.736 1.290 -4.487
H 3.768 2.596 -3.812
H 0.797 0.325 1.345
H -0.213 2.663 -3.639
H 1.505 3.061 -3.797
P 2.814 0.406 -3.319
C -0.195 -0.076 1.554
C -1.766 -1.935 0.734
C -2.896 -1.312 1.554
O -0.662 1.151 5.489
H 3.248 1.791 -5.311
C -2.679 -1.422 3.062
C 1.059 0.932 -3.658
O -1.467 -0.916 5.010
H 0.057 2.186 -0.149
O -0.961 -0.277 -0.743
H -3.824 -1.833 1.319
C -0.211 -0.702 2.951
H 3.900 -1.394 -4.535
C 2.882 -1.005 -4.498
C 0.072 0.065 -2.868
H 2.580 -0.708 -5.504
H -2.451 -2.462 3.311
H 2.233 -1.811 -4.156
C 3.716 1.643 -4.335
C 0.106 0.406 -1.386
H 0.073 -1.757 2.922
H 0.270 -1.647 0.162
N -0.827 -0.464 7.088
C -0.592 -1.017 0.418
O 0.918 2.633 -1.919
H -3.599 -1.164 3.590
H 0.272 -1.000 -2.999
C -1.571 -0.549 3.616
H -0.946 0.247 -3.227
C -0.968 0.033 5.827
H -1.857 0.503 3.572
H 1.066 0.098 -0.963
H -3.049 -0.271 1.257
H 0.881 0.808 -4.733
H -1.313 -1.309 7.321
H -0.678 0.214 7.810
H 0.514 -0.188 3.580
C -0.059 1.908 -1.194

Structure: CP(C)[C@@H]1COC[C@@H](O[C@@H]2CCC[C@@H](OC(N)=O)CC2)C1

49
C15H28NO4P
C -2.676 0.775 -2.436
H 4.467 -2.804 3.198
H 2.462 0.142 -0.158
H -1.586 2.967 -0.004
H -1.523 1.015 1.473
H 1.113 2.357 2.555
H 3.356 -3.496 4.394
H -3.551 0.623 -1.804
H -3.023 1.961 -0.072
H -4.006 1.850 -5.821
H 0.365 0.094 2.040
H 1.375 -1.196 0.180
H 4.182 0.847 1.603
H -0.018 -0.262 -1.564
H -0.677 -1.876 -1.485
C -1.896 -0.518 -2.590
H -1.319 -0.455 -3.515
C 1.935 -0.383 0.644
C 1.780 1.689 2.016
H -2.308 2.863 -2.269
C -1.876 1.944 -1.874
P 2.135 -2.079 2.865
H -5.338 2.775 -5.236
H 4.298 -0.034 3.134
H 3.873 -1.823 4.558
H 3.734 -1.475 1.143
C -1.221 0.932 0.421
H -1.012 -1.172 0.693
H -0.837 1.898 -2.206
H 1.707 -4.408 2.346
C -4.267 1.855 -3.798
C -0.946 -0.820 -1.431
H 1.269 -3.380 0.990
H -2.558 -0.709 0.031
O -4.849 2.281 -2.828
O 0.167 1.249 0.332
H 2.336 2.272 1.270
H -2.610 -1.333 -2.718
C 2.022 -3.545 1.759
C 2.951 -0.912 1.664
N -4.656 2.058 -5.087
C -1.485 -0.507 -0.033
C 3.611 0.279 2.351
O 2.666 1.131 2.968
C 3.607 -2.594 3.837
C -1.967 2.007 -0.351
O -3.166 1.081 -3.761
C 0.984 0.609 1.300
H 2.976 -3.773 1.279

Structure: CP(C)[C@@H]1COC[C@@H](O[C@@H]2CCC[C@H](OC(N)=O)CC2)C1

36
C12H18N4OS
H -0.772 -2.946 0.433
H 0.676 -2.199 2.055
C -1.391 2.860 0.561
N 2.713 -2.119 0.071
H 3.018 -1.578 2.079
H 1.448 0.532 2.857
C -0.586 0.605 2.061
H 0.324 -0.579 3.627
H -2.348 0.167 -2.893
O 0.659 -2.756 -1.055
H -1.342 1.753 -4.567
H 2.731 -0.248 0.973
C 0.013 -0.955 0.460
H -1.193 -1.985 -0.993
H -1.759 0.096 0.447
C -1.424 2.558 -0.906
H 2.965 -1.576 -0.740
H 2.324 -3.842 -0.973
C 0.952 -1.230 1.633
H -0.431 3.921 -3.670
H -1.360 3.936 0.704
C 2.416 -1.263 1.223
C -1.372 1.987 -3.515
C 0.609 -0.141 2.673
N -1.955 1.390 -1.285
H -1.340 0.901 2.788
N -0.888 3.476 -1.716
C -0.866 3.177 -3.015
H 1.491 -3.705 0.587
N -1.130 -0.336 1.116
S 0.095 2.174 1.353
C -0.394 -2.210 -0.287
H 0.501 -0.269 -0.248
C 1.805 -3.158 -0.306
C -1.921 1.114 -2.589
H -2.268 2.449 1.059

Structure: c1cnc(CS[C@@H]2C[C@@H]3CNCOC[C@H]3N2)nc1